## Calculated vibrations of O=S(=O)(N[C@@H]1CCCN1)c1ncns1, C6H10N4O2S2 (gas phase, harmonic)

Vibrational wavenumbers, cm⁻¹: 25, 39, 67, 82, 117, 151, 175, 242, 284, 305, 325, 367, 425, 468, 518, 569, 570, 581, 635, 643, 657, 698, 790, 819, 860, 886, 906, 926, 935, 955, 967, 977, 1029, 1088, 1096, 1126, 1150, 1194, 1202, 1213, 1224, 1258, 1291, 1300, 1331, 1338, 1360, 1369, 1390, 1418, 1452, 1477, 1494, 1504, 1506, 1535, 2989, 3060, 3066, 3090, 3098, 3126, 3138, 3234, 3549, 3577
Zero-point energy: 4.974 eV
Entropy at 298.15 K (vibrations below 60 cm^-1 counted as 60): 477.5 J/(mol K)
Rotational constants (GHz): 0.982, 0.393, 0.316